Conformers (calculated, gas phase, atoms numbered as in the SMILES, hydrogens last, from a machine-learned potential, ±0.4 kJ/mol)

NCN(C=O)CCl

| conformer | shape | ΔE (kJ/mol) |
| --- | --- | --- |
| 1 | H8-N1-C2-N3 -64°; N1-C2-N3-C4 68°; C2-N3-C4-O5 6°; C2-N3-C6-Cl7 71° | 0.00 |
| 2 | H8-N1-C2-N3 159°; N1-C2-N3-C4 122°; C2-N3-C4-O5 -5°; C2-N3-C6-Cl7 -76° | 4.16 |
| 3 | H8-N1-C2-N3 62°; N1-C2-N3-C4 -73°; C2-N3-C4-O5 6°; C2-N3-C6-Cl7 73° | 4.34 |
| 4 | H8-N1-C2-N3 -58°; N1-C2-N3-C4 -88°; C2-N3-C4-O5 173°; C2-N3-C6-Cl7 -75° | 5.53 |
| 5 | H8-N1-C2-N3 -173°; N1-C2-N3-C4 80°; C2-N3-C4-O5 178°; C2-N3-C6-Cl7 -76° | 16.87 |

N#CCc1nn[nH]c1Oc1snnc1C(N)=O

| conformer | shape | ΔE (kJ/mol) |
| --- | --- | --- |
| 1 | C2-C3-C4-N5 156°; N7-C8-O9-C10 -72°; C8-O9-C10-S11 -101°; N13-C14-C15-N16 -13°; C14-C15-N16-H21 5°; hydrogen bond N7-H···O17 1.82 Å | 0.00 |
| 2 | C2-C3-C4-N5 101°; N7-C8-O9-C10 -135°; C8-O9-C10-S11 -127°; N13-C14-C15-N16 15°; C14-C15-N16-H21 175° | 15.48 |

Cc1ccc(C(F)(F)C(C)(C)C)c2cn[nH]c12

| conformer | shape | ΔE (kJ/mol) |
| --- | --- | --- |
| 1 | C4-C5-C6-F7 148°; C5-C6-C9-C10 -59° | 0.00 |
| 2 | C4-C5-C6-F7 -123°; C5-C6-C9-C10 61° | 19.73 |

C#CC[N@@]1C[C@@H]1c1ccc(Cl)cc1

| conformer | shape | ΔE (kJ/mol) |
| --- | --- | --- |
| 1 | C2-C3-N4-C5 -34°; C5-C6-C7-C8 128° | 0.00 |
| 2 | C2-C3-N4-C5 -151°; C5-C6-C7-C8 124° | 4.10 |
| 3 | C2-C3-N4-C5 84°; C5-C6-C7-C8 126° | 4.22 |

C=C(C)CC(=O)OCF

| conformer | shape | ΔE (kJ/mol) |
| --- | --- | --- |
| 1 | C1-C2-C4-C5 113°; C2-C4-C5-O6 -2°; C4-C5-O7-C8 -178°; C5-O7-C8-F9 84° | 0.00 |
| 2 | C1-C2-C4-C5 115°; C2-C4-C5-O6 -6°; C4-C5-O7-C8 176°; C5-O7-C8-F9 -84° | 0.45 |
| 3 | C1-C2-C4-C5 -110°; C2-C4-C5-O6 -80°; C4-C5-O7-C8 -179°; C5-O7-C8-F9 -84° | 1.40 |
| 4 | C1-C2-C4-C5 12°; C2-C4-C5-O6 -89°; C4-C5-O7-C8 -179°; C5-O7-C8-F9 -85° | 4.58 |
| 5 | C1-C2-C4-C5 -116°; C2-C4-C5-O6 5°; C4-C5-O7-C8 -179°; C5-O7-C8-F9 176° | 7.26 |

C/N=C(/CSC)C(F)F

| conformer | shape | ΔE (kJ/mol) |
| --- | --- | --- |
| 1 | N2-C3-C4-S5 112°; C3-C4-S5-C6 -64°; N2-C3-C7-F8 -56° | 0.00 |
| 2 | N2-C3-C4-S5 -97°; C3-C4-S5-C6 75°; N2-C3-C7-F8 172° | 3.26 |
| 3 | N2-C3-C4-S5 104°; C3-C4-S5-C6 121°; N2-C3-C7-F8 58° | 8.87 |